**Calculated acidities (isolated molecules, 298.15 K, machine-learned potential, ±2 kJ/mol)**

C#Cc1cc(C(=O)O)ccn1:

ion formed,atom,deprotonation enthalpy (kJ/mol)
C#Cc1cc(C(=O)[O-])ccn1,O,1384
[C-]#Cc1cc(C(=O)O)ccn1,C,1524

C#Cc1cc(C(=O)OC)ccn1:

ion formed,atom,deprotonation enthalpy (kJ/mol)
[C-]#Cc1cc(C(=O)OC)ccn1,C,1528